# Reaction enthalpies from bond strengths, calculated (gas phase, 298.15 K, bond dissociation enthalpies in kcal/mol, ±0.5 kcal/mol)

C=CC1C(F)N1C=NO + methane, C -> CC1C(F)N1C=NO + ethylene, C=C
Broken: C-C in C=CC1C(F)N1C=NO 107.7, C-H in methane, C 104.7
Formed: C-C in CC1C(F)N1C=NO 95.5, C-H in ethylene, C=C 110.5
ΔH = 212.4 - 206.0 = 6.4 kcal/mol